# Calculated reaction enthalpies from bond strengths (gas phase, 298.15 K, bond dissociation enthalpies in kcal/mol, ±0.6 kcal/mol)

O=CC(Cc1ccc(F)cc1)C(=O)O + hydrogen bromide (Br) -> O=C(O)C(Br)Cc1ccc(F)cc1 + formaldehyde (C=O); broken C-C in O=CC(Cc1ccc(F)cc1)C(=O)O 74.8, Br-H in hydrogen bromide (Br) 87.2; formed C-Br in O=C(O)C(Br)Cc1ccc(F)cc1 61.9, C-H in formaldehyde (C=O) 88.1; ΔH 162.0 - 150.0 = 12.0 kcal/mol